## Computed bonds broken and formed (isolated molecules, 298.15 K, bond dissociation enthalpies in kJ/mol, machine-learned potential, ±2 kJ/mol)

C=CC1CCC(CN)C1 + S -> NS + C=CC1CCC(C)C1: ΔH 35 kJ/mol
  broken: N-C in C=CC1CCC(CN)C1 358, S-H in S 380
  formed: N-S in NS 279, C-H in C=CC1CCC(C)C1 424

S=CCC1CCC1 + BrBr -> BrC1CCC1 + S=CCBr: ΔH -23 kJ/mol
  broken: C-C in S=CCC1CCC1 298, Br-Br in BrBr 192
  formed: C-Br in BrC1CCC1 306, C-Br in S=CCBr 207